# Computed reaction enthalpies from bond strengths (isolated molecules, 298.15 K, bond dissociation enthalpies in kcal/mol, machine-learned potential, ±0.6 kcal/mol)

COc1ccnc(Cc2ccccc2)c1 + [H][H] -> Oc1ccnc(Cc2ccccc2)c1 + C
Broken: O-C in COc1ccnc(Cc2ccccc2)c1 72.1, H-H in [H][H] 104.1
Formed: O-H in Oc1ccnc(Cc2ccccc2)c1 94.3, C-H in C 104.7
ΔH = 176.2 - 199.0 = -22.8 kcal/mol